Computed positions (Å), a relaxed molecule. Atoms in no particular order

{"atoms": ["H", "H", "C", "H", "H", "H", "C", "H", "C", "C", "H", "F", "C", "S", "H", "C", "C", "H"],
 "positions": [[-0.902, 0.292, -4.055], [-3.453, 0.332, -1.987], [2.957, -0.288, 1.74], [3.333, -1.224, 2.157], [-0.409, 0.125, -1.712], [1.101, -0.231, 2.896], [-0.809, -0.007, 1.025], [-2.768, 0.161, 0.314], [0.627, -0.09, 0.849], [-1.722, 0.108, 0.035], [-1.17, -0.04, 2.046], [3.343, -0.238, 0.413], [1.477, -0.2, 1.878], [-2.237, 0.371, -4.029], [1.036, -0.062, -0.151], [-1.439, 0.17, -1.382], [-2.416, 0.283, -2.296], [3.447, 0.539, 2.257]]}

SMILES: FC/C=C/C=C\C=C\S